Calculated positions (Å) and forces (eV/Å, ±0.009), distorted molecules. Atoms in the order of the SMILES, hydrogens last

# C/N=C(\Cc1ccc(Cl)cc1)c1ccc(F)cc1

Energy above the relaxed shape: 10.660 eV

atom x y z Fx Fy Fz
C1 1.990 2.487 0.991 3.265 -0.831 8.834
N2 1.572 2.021 -0.120 -3.665 -9.122 -7.250
C3 1.236 0.574 -0.166 0.384 11.763 -10.396
C4 1.210 -0.217 0.849 -2.784 -9.974 1.355
C5 -0.084 -0.506 1.423 -5.288 -0.790 4.985
C6 -0.390 -1.814 2.179 -7.248 11.281 -3.035
C7 -1.594 -1.877 2.853 -0.209 2.347 0.303
C8 -2.463 -0.751 3.040 -0.599 -2.601 -1.041
Cl9 -4.062 -1.051 3.743 0.917 0.236 -0.074
C10 -2.254 0.366 2.292 -2.830 2.653 1.195
C11 -1.114 0.560 1.644 5.018 -3.526 -2.666
C12 0.643 0.146 -1.635 8.909 14.268 4.167
C13 0.157 -0.940 -1.650 -9.904 -13.640 -4.447
C14 -0.599 -1.368 -2.917 2.029 0.400 -1.793
C15 -0.352 -0.630 -4.195 5.601 3.520 18.148
F16 -0.733 -0.947 -5.208 -5.745 -4.794 -14.072
C17 0.407 0.532 -4.043 1.173 0.477 6.253
C18 0.947 1.050 -2.692 -4.800 -7.160 -4.387
H19 1.351 2.115 1.878 0.703 0.740 -0.650
H20 2.006 3.529 1.034 0.340 1.719 0.085
H21 3.065 2.041 1.331 -1.832 1.214 -0.741
H22 1.560 -1.361 0.677 -0.462 1.999 -0.955
H23 1.884 -0.118 1.494 5.294 2.108 5.959
H24 0.292 -2.389 2.306 7.797 -7.540 0.980
H25 -1.881 -2.726 3.361 -0.325 -1.841 0.997
H26 -2.950 1.260 2.231 0.499 -1.530 0.534
H27 -0.956 1.399 1.050 0.132 1.627 -0.661
H28 -0.171 -1.550 -0.811 0.707 0.161 0.032
H29 -1.097 -2.355 -3.100 0.385 0.925 0.878
H30 0.484 1.155 -4.818 0.611 2.246 -3.103
H31 1.368 1.941 -2.663 1.928 3.667 0.566

# O=C(O)C/C=C/OCc1cccs1

Energy above the relaxed shape: 11.939 eV

atom x y z Fx Fy Fz
O1 -0.640 2.353 -2.267 2.346 -0.977 0.267
C2 0.566 2.120 -2.347 -6.369 10.398 -6.747
O3 1.251 2.991 -3.362 12.381 -23.108 9.101
C4 1.296 1.268 -1.656 2.563 -3.746 -8.645
C5 0.510 0.304 -1.329 -10.187 -13.775 9.939
C6 0.647 -1.256 -1.292 -2.113 8.490 1.677
O7 -0.104 -2.196 -0.725 -0.377 0.028 0.838
C8 -1.169 -1.895 0.176 -1.079 6.230 -4.290
C9 -0.903 -1.343 1.489 1.331 -1.515 -1.584
C10 -1.350 -0.193 1.955 1.910 -0.148 5.543
C11 -0.696 -0.020 3.435 -0.062 -5.045 -8.581
C12 0.163 -0.934 3.720 3.629 -5.644 0.323
S13 0.266 -2.243 2.348 0.133 2.057 1.965
H14 0.909 3.619 -3.578 -12.347 20.207 -6.503
H15 1.935 1.555 -1.102 7.832 4.456 7.758
H16 1.923 0.708 -2.378 0.611 0.792 -0.677
H17 -0.386 0.612 -0.351 2.653 -0.821 -3.109
H18 1.204 -1.603 -2.028 2.824 -2.061 -2.997
H19 -1.817 -2.629 0.045 -2.425 -3.812 0.220
H20 -1.985 -0.921 -0.500 2.371 -2.427 1.829
H21 -2.299 0.204 1.776 -0.877 1.154 -0.900
H22 -1.060 0.673 3.905 -3.245 7.369 5.547
H23 0.839 -1.395 4.539 -1.504 1.898 -0.975